**Enthalpies of homolysis (calculated, gas phase, 298.15 K, ±0.4 kcal/mol)**

CP(C)C1CN1:

bond  radicals formed                       enthalpy of homolysis (kcal/mol)
C-P   methyl radical ([CH3]) + C[P]C1CN1    74.5
C-P   C[P]C + [CH]1CN1                      79.3
N-H   CP(C)C1C[N]1 + hydrogen atom ([H])    93.8
C-H   CP(C)[C]1CN1 + hydrogen atom ([H])    98.8
C-H   [CH2]P(C)C1CN1 + hydrogen atom ([H])  99.0
C-H   CP(C)C1[CH]N1 + hydrogen atom ([H])   104.8

ClC1CN1:

bond  radicals formed                   enthalpy of homolysis (kcal/mol)
C-Cl  chlorine atom ([Cl]) + [CH]1CN1   89.7
N-H   ClC1C[N]1 + hydrogen atom ([H])   96.3
C-H   Cl[C]1CN1 + hydrogen atom ([H])   102.8
C-H   ClC1[CH]N1 + hydrogen atom ([H])  105.7

Clc1ccc(C2CN2)cc1:

bond  radicals formed                             enthalpy of homolysis (kcal/mol)
N-H   Clc1ccc(C2C[N]2)cc1 + hydrogen atom ([H])   95.1
C-H   Clc1ccc([C]2CN2)cc1 + hydrogen atom ([H])   96.8
C-Cl  chlorine atom ([Cl]) + [c]1ccc(C2CN2)cc1    97.3
C-H   Clc1ccc(C2[CH]N2)cc1 + hydrogen atom ([H])  104.9
C-C   Clc1cc[c]cc1 + [CH]1CN1                     111.1
C-H   Clc1c[c]c(C2CN2)cc1 + hydrogen atom ([H])   114.2
C-H   Clc1[c]cc(C2CN2)cc1 + hydrogen atom ([H])   114.2

FC(F)(F)C1CN1:

bond  radicals formed                         enthalpy of homolysis (kcal/mol)
N-H   FC(F)(F)C1C[N]1 + hydrogen atom ([H])   96.1
C-C   F[C](F)F + [CH]1CN1                     105.1
C-H   FC(F)(F)C1[CH]N1 + hydrogen atom ([H])  105.9
C-H   FC(F)(F)[C]1CN1 + hydrogen atom ([H])   105.9
C-F   fluorine atom ([F]) + F[C](F)C1CN1      125.8

N#CC1CN1:

bond  radicals formed                    enthalpy of homolysis (kcal/mol)
N-H   N#CC1C[N]1 + hydrogen atom ([H])   96.4
C-H   N#C[C]1CN1 + hydrogen atom ([H])   100.6
C-H   N#CC1[CH]N1 + hydrogen atom ([H])  105.4
C-C   [C]#N + [CH]1CN1                   124.5

NC1CN1:

bond  radicals formed                   enthalpy of homolysis (kcal/mol)
C-N   amino radical ([NH2]) + [CH]1CN1  95.2
N-H   NC1C[N]1 + hydrogen atom ([H])    95.4
N-H   [NH]C1CN1 + hydrogen atom ([H])   95.9
C-H   N[C]1CN1 + hydrogen atom ([H])    99.5
C-H   NC1[CH]N1 + hydrogen atom ([H])   103.5